Reaction enthalpies from bond strengths, computed (gas phase, 298.15 K, bond dissociation enthalpies in kJ/mol, ±2 kJ/mol)

CC(=O)CN(C)C(C)=O + Cl → CC(=O)Cl + CC(=O)N(C)C: ΔH 11.5 kJ/mol
  broken: C-C in CC(=O)CN(C)C(C)=O 316.6, Cl-H in Cl 431.1
  formed: C-Cl in CC(=O)Cl 352.4, C-H in CC(=O)N(C)C 383.8

CN(C)CC(C)(C)F + CCl → C + CN(CCl)CC(C)(C)F: ΔH -43.9 kJ/mol
  broken: H-C in CN(C)CC(C)(C)F 385.3, C-Cl in CCl 349.7
  formed: H-C in C 438.0, C-Cl in CN(CCl)CC(C)(C)F 340.9

C=C(C)CC(=O)C1CC1 + S → C=C(C)S + CC(=O)C1CC1: ΔH 12.5 kJ/mol
  broken: C-C in C=C(C)CC(=O)C1CC1 388.1, S-H in S 380.5
  formed: C-S in C=C(C)S 353.2, C-H in CC(=O)C1CC1 402.9

NC(CF)CCO + N → NN + OCCCCF: ΔH 131.8 kJ/mol
  broken: N-C in NC(CF)CCO 368.0, N-H in N 448.6
  formed: N-N in NN 273.5, C-H in OCCCCF 411.3

Cc1ccnc(C=O)c1 + C → CC=O + Cc1ccncc1: ΔH 30.6 kJ/mol
  broken: C-C in Cc1ccnc(C=O)c1 394.3, C-H in C 438.0
  formed: C-C in CC=O 353.0, C-H in Cc1ccncc1 448.7

CC(N)C[Si](C)(C)C + ClCl → CC(N)C[Si](C)(C)CCl + Cl: ΔH -110.3 kJ/mol
  broken: C-H in CC(N)C[Si](C)(C)C 423.3, Cl-Cl in ClCl 242.0
  formed: C-Cl in CC(N)C[Si](C)(C)CCl 344.5, H-Cl in Cl 431.1